A relaxed molecule, computed positions (Å). Atoms in the order of the SMILES, hydrogens last

**CP(C)COC(=O)/C=C/c1ccc(F)cc1**

| atom | x (Å) | y (Å) | z (Å) |
| --- | --- | --- | --- |
| C1 | -2.664 | -0.804 | 2.516 |
| P2 | -4.040 | -1.284 | 1.405 |
| C3 | -3.400 | -2.900 | 0.814 |
| C4 | -3.648 | -0.252 | -0.075 |
| O5 | -2.286 | -0.355 | -0.528 |
| C6 | -1.459 | 0.646 | -0.161 |
| O7 | -1.803 | 1.610 | 0.478 |
| C8 | -0.091 | 0.381 | -0.645 |
| C9 | 0.890 | 1.241 | -0.342 |
| C10 | 2.299 | 1.138 | -0.718 |
| C11 | 3.192 | 2.091 | -0.222 |
| C12 | 4.546 | 2.043 | -0.530 |
| C13 | 4.993 | 1.026 | -1.351 |
| F14 | 6.297 | 0.966 | -1.658 |
| C15 | 4.141 | 0.065 | -1.872 |
| C16 | 2.795 | 0.127 | -1.550 |
| H17 | -2.707 | -1.431 | 3.405 |
| H18 | -2.775 | 0.235 | 2.818 |
| H19 | -1.690 | -0.934 | 2.044 |
| H20 | -4.044 | -3.285 | 0.024 |
| H21 | -2.380 | -2.819 | 0.440 |
| H22 | -3.422 | -3.610 | 1.640 |
| H23 | -3.881 | 0.789 | 0.139 |
| H24 | -4.263 | -0.597 | -0.904 |
| H25 | 0.060 | -0.520 | -1.221 |
| H26 | 0.614 | 2.104 | 0.254 |
| H27 | 2.819 | 2.880 | 0.418 |
| H28 | 5.244 | 2.772 | -0.146 |
| H29 | 4.537 | -0.707 | -2.514 |
| H30 | 2.125 | -0.618 | -1.957 |